# Bonds broken and formed (computed, isolated molecules, 298.15 K, bond dissociation enthalpies in kJ/mol, ±2 kJ/mol)

CC(C)c1c[nH]c(C(=O)O)n1 + hydrogen fluoride, F -> fluoromethane, CF + CCc1c[nH]c(C(=O)O)n1
Broken: C-C in CC(C)c1c[nH]c(C(=O)O)n1 329.5, F-H in hydrogen fluoride, F 570.3
Formed: C-F in fluoromethane, CF 461.5, C-H in CCc1c[nH]c(C(=O)O)n1 372.9
ΔH = 899.8 - 834.4 = 65.4 kJ/mol

CC(C)c1cccc(NC(=O)CC(=O)O)c1 + hydrogen, [H][H] -> water, O + CC(C)c1cccc(NC(=O)CC=O)c1
Broken: O-C in CC(C)c1cccc(NC(=O)CC(=O)O)c1 462.2, H-H in hydrogen, [H][H] 435.4
Formed: O-H in water, O 496.4, C-H in CC(C)c1cccc(NC(=O)CC=O)c1 378.3
ΔH = 897.6 - 874.7 = 22.9 kJ/mol